Enthalpies of homolysis (computed, gas phase, 298.15 K, machine-learned potential, ±0.4 kcal/mol)

**C[SiH2]C(C)(C)C**

bond: radicals formed; enthalpy of homolysis (kcal/mol)
C-Si: [CH3] (methyl radical) + CC(C)(C)[SiH2]; 90.3
C-Si: C[SiH2] + C[C](C)C (tert-butyl radical); 81.4
C-C: C[SiH2][C](C)C + [CH3] (methyl radical); 83.3
C-H: [CH2][SiH2]C(C)(C)C + [H] (hydrogen atom); 101.1
Si-H: C[SiH]C(C)(C)C + [H] (hydrogen atom); 93.5
C-H: [CH2]C(C)(C)[SiH2]C + [H] (hydrogen atom); 99.0

**C[SiH2]C(C)=O**

C-Si: [CH3] (methyl radical) + CC(=O)[SiH2]; 88.1
C-Si: C[SiH2] + C[C]=O (acetyl radical); 72.8
C-C: C[SiH2][C]=O + [CH3] (methyl radical); 76.0
C-H: [CH2][SiH2]C(C)=O + [H] (hydrogen atom); 101.6
Si-H: C[SiH]C(C)=O + [H] (hydrogen atom); 90.1
C-H: [CH2]C(=O)[SiH2]C + [H] (hydrogen atom); 95.0

**C[SiH2]C(C)C**

C-Si: [CH3] (methyl radical) + CC(C)[SiH2]; 90.2
C-Si: C[SiH2] + C[CH]C (isopropyl radical); 83.4
C-C: C[CH][SiH2]C + [CH3] (methyl radical); 84.6
C-H: [CH2][SiH2]C(C)C + [H] (hydrogen atom); 101.2
Si-H: C[SiH]C(C)C + [H] (hydrogen atom); 93.4
C-H: C[SiH2][C](C)C + [H] (hydrogen atom); 93.7
C-H: [CH2]C(C)[SiH2]C + [H] (hydrogen atom); 98.7